**Bonds broken and formed (computed, gas phase, 298.15 K, bond dissociation enthalpies in kJ/mol, from a machine-learned potential, ±2 kJ/mol)**

O=CC1COC(Br)C1 + hydrogen peroxide, OO -> O=C(O)C1COC(Br)C1 + water, O: ΔH -371.4 kJ/mol
  broken: C-H in O=CC1COC(Br)C1 375.5, O-O in hydrogen peroxide, OO 209.5
  formed: C-O in O=C(O)C1COC(Br)C1 460.0, H-O in water, O 496.4